Bond dissociation enthalpy by substituent (calculated, gas phase, 298.15 K, ±1.7 kJ/mol)

substituent  molecule       product                bond dissociation enthalpy (kJ/mol)
tert-butyl   CC(C)(C)CNCO   CC(C)(C)C[N]CO + [H]   396.9
benzyl       OCNCCc1ccccc1  OC[N]CCc1ccccc1 + [H]  403.1
vinyl        C=CCNCO        C=CC[N]CO + [H]        404.1
carbamoyl    NC(=O)CNCO     NC(=O)C[N]CO + [H]     404.3
methylthio   CSCNCO         CSC[N]CO + [H]         405.6
acetyl       CC(=O)CNCO     CC(=O)C[N]CO + [H]     406.5
mercapto     OCNCS          OC[N]CS + [H]          407.0
formyl       O=CCNCO        O=CC[N]CO + [H]        414.1
cyano        N#CCNCO        N#CC[N]CO + [H]        414.5
hydroxy      OCNCO          OC[N]CO + [H]          419.9
acetamido    CC(=O)NCNCO    CC(=O)NC[N]CO + [H]    422.8
chloro       OCNCCl         OC[N]CCl + [H]         433.0